# Conformers, calculated (gas phase, atoms numbered as in the SMILES, hydrogens last, ±0.1 kcal/mol)

## C=C/C=C(\C(C)=O)C(=O)c1ccc(Cl)cc1

conformer: shape | energy above the lowest (kcal/mol)
- 1: C1-C2-C3-C4 -180°; C3-C4-C5-C6 -151°; C3-C4-C8-O9 -142°; C4-C8-C10-C11 31° | 0.00
- 2: C1-C2-C3-C4 -179°; C3-C4-C5-C6 141°; C3-C4-C8-O9 -136°; C4-C8-C10-C11 27° | 0.46
- 3: C1-C2-C3-C4 180°; C3-C4-C5-C6 133°; C3-C4-C8-O9 -38°; C4-C8-C10-C11 161° | 0.48
- 4: C1-C2-C3-C4 179°; C3-C4-C5-C6 -139°; C3-C4-C8-O9 36°; C4-C8-C10-C11 -158° | 0.70
- 5: C1-C2-C3-C4 -180°; C3-C4-C5-C6 161°; C3-C4-C8-O9 -90°; C4-C8-C10-C11 180° | 1.68

## C=C/C=C(\C(C)=O)C(=O)c1ccc(F)cc1

- 1: C1-C2-C3-C4 179°; C3-C4-C5-C6 153°; C3-C4-C8-O9 141°; C4-C8-C10-C11 -29° | 0.00
- 2: C1-C2-C3-C4 -179°; C3-C4-C5-C6 150°; C3-C4-C8-O9 -131°; C4-C8-C10-C11 24° | 0.40
- 3: C1-C2-C3-C4 180°; C3-C4-C5-C6 -133°; C3-C4-C8-O9 38°; C4-C8-C10-C11 20° | 0.45
- 4: C1-C2-C3-C4 180°; C3-C4-C5-C6 -141°; C3-C4-C8-O9 36°; C4-C8-C10-C11 -159° | 0.69

## C=C/C=C(/C(C)=O)C(=O)c1ccc([N+](=O)[O-])cc1

- 1: C1-C2-C3-C4 179°; C3-C4-C5-C6 4°; C3-C4-C8-O9 59°; C4-C8-C10-C11 -166°; C12-C13-N14-O15 179° | 0.00
- 2: C1-C2-C3-C4 -179°; C3-C4-C5-C6 177°; C3-C4-C8-O9 -116°; C4-C8-C10-C11 -172°; C12-C13-N14-O15 0° | 0.04
- 3: C1-C2-C3-C4 -180°; C3-C4-C5-C6 -178°; C3-C4-C8-O9 118°; C4-C8-C10-C11 167°; C12-C13-N14-O15 179° | 0.05
- 4: C1-C2-C3-C4 -178°; C3-C4-C5-C6 164°; C3-C4-C8-O9 -63°; C4-C8-C10-C11 167°; C12-C13-N14-O15 -1° | 0.80

## C=C/C=C(\C(C)=O)C(F)F

- 1: C1-C2-C3-C4 180°; C3-C4-C5-C6 -155°; C3-C4-C8-F9 -128° | 0.00
- 2: C1-C2-C3-C4 -180°; C3-C4-C5-C6 -159°; C3-C4-C8-F9 0° | 0.82
- 3: C1-C2-C3-C4 179°; C3-C4-C5-C6 -26°; C3-C4-C8-F9 -7° | 1.36
- 4: C1-C2-C3-C4 40°; C3-C4-C5-C6 63°; C3-C4-C8-F9 -119° | 3.62

## C=C/C=C(/C(N)=O)C(=O)C#N

- 1: C1-C2-C3-C4 180°; C3-C4-C5-N6 -172°; C4-C5-N6-H16 180°; C3-C4-C8-O9 166°; hydrogen bond N6-H···O9 1.93 Å | 0.00
- 2: C1-C2-C3-C4 -43°; C3-C4-C5-N6 -168°; C4-C5-N6-H16 9°; C3-C4-C8-O9 148°; hydrogen bond N6-H···O9 2.01 Å | 3.26
- 3: C1-C2-C3-C4 -179°; C3-C4-C5-N6 -179°; C4-C5-N6-H16 20°; C3-C4-C8-O9 -32° | 3.62
- 4: C1-C2-C3-C4 179°; C3-C4-C5-N6 -34°; C4-C5-N6-H16 -175°; C3-C4-C8-O9 -25° | 3.68
- 5: C1-C2-C3-C4 177°; C3-C4-C5-N6 -26°; C4-C5-N6-H16 -25°; C3-C4-C8-O9 41° | 5.60

## C=C/C=C(\C(N)=O)C(=O)C#N

- 1: C1-C2-C3-C4 180°; C3-C4-C5-N6 -168°; C4-C5-N6-H16 -177°; C3-C4-C8-O9 175°; hydrogen bond N6-H···O9 1.92 Å | 0.00
- 2: C1-C2-C3-C4 179°; C3-C4-C5-N6 -56°; C4-C5-N6-H16 -17°; C3-C4-C8-O9 -7° | 5.93
- 3: C1-C2-C3-C4 -34°; C3-C4-C5-N6 141°; C4-C5-N6-H16 172°; C3-C4-C8-O9 -167°; hydrogen bond N6-H···O9 2.05 Å | 7.19